**Enthalpies of isomers, computed (isolated molecules, 298.15 K)**

**C13H17N (±0.6 kcal/mol)**

{"isomer": "NCc1cccc(/C=C/C2CCC2)c1", "enthalpy_above_the_lowest_of_these_kcal_per_mol": 32.5}
{"isomer": "C=CCc1cccc(/C=C/N(C)C)c1", "enthalpy_above_the_lowest_of_these_kcal_per_mol": 33.9}
{"isomer": "CC(C)(C)c1cccc(CCC#N)c1", "enthalpy_above_the_lowest_of_these_kcal_per_mol": 0.0}

**C15H20ClF3O3 (±0.3 kcal/mol)**

{"isomer": "C#CCC[C@](C)(OCC)[C@@H]1C[C@H](C(C)=O)O[C@]1(Cl)C(F)(F)F", "enthalpy_above_the_lowest_of_these_kcal_per_mol": 1.6}
{"isomer": "C#CCC[C@](C)(OCC)[C@H]1C[C@H](C(C)=O)O[C@]1(Cl)C(F)(F)F", "enthalpy_above_the_lowest_of_these_kcal_per_mol": 1.3}
{"isomer": "C#CCC[C@](C)(OCC)[C@H]1C[C@@H](C(C)=O)O[C@@]1(Cl)C(F)(F)F", "enthalpy_above_the_lowest_of_these_kcal_per_mol": 2.4}
{"isomer": "C#CCC[C@](C)(OCC)[C@H]1C[C@H](C(C)=O)O[C@@]1(Cl)C(F)(F)F", "enthalpy_above_the_lowest_of_these_kcal_per_mol": 0.0}

**C9H12O2 (±0.2 kcal/mol)**

{"isomer": "C=C[C@H]1C[C@@H](C2CC2)OC1=O", "enthalpy_above_the_lowest_of_these_kcal_per_mol": 0.0}
{"isomer": "C=C[C@H]1C[C@H](C2CC2)OC1=O", "enthalpy_above_the_lowest_of_these_kcal_per_mol": 0.6}

**C6H6ClNO2 (±0.2 kcal/mol)**

{"isomer": "N#CC/C(O)=C\\C(=O)CCl", "enthalpy_above_the_lowest_of_these_kcal_per_mol": 8.9}
{"isomer": "N#CC/C(O)=C/C(=O)CCl", "enthalpy_above_the_lowest_of_these_kcal_per_mol": 0.0}

**C10H17NO2S (±0.2 kcal/mol)**

{"isomer": "C#CO[C@H]1C[C@H](CO)NCCC[C@@H]1S", "enthalpy_above_the_lowest_of_these_kcal_per_mol": 0.2}
{"isomer": "C#CO[C@H]1C[C@@H](CO)NCCC[C@@H]1S", "enthalpy_above_the_lowest_of_these_kcal_per_mol": 0.0}
{"isomer": "C#CO[C@H]1C[C@@H](CO)NCCC[C@H]1S", "enthalpy_above_the_lowest_of_these_kcal_per_mol": 0.3}
{"isomer": "C#CO[C@H]1C[C@H](CO)NCCC[C@H]1S", "enthalpy_above_the_lowest_of_these_kcal_per_mol": 1.3}

**C10H10S (±0.2 kcal/mol)**

{"isomer": "C#C/C=C/S[C@H](C#CC)C=C", "enthalpy_above_the_lowest_of_these_kcal_per_mol": 0.9}
{"isomer": "C#C/C=C\\S[C@H](C#CC)C=C", "enthalpy_above_the_lowest_of_these_kcal_per_mol": 0.0}

**C14H16N4 (±0.3 kcal/mol)**

{"isomer": "C(=N\\c1cnc2nnccc2c1)/C1CCCCC1", "enthalpy_above_the_lowest_of_these_kcal_per_mol": 0.0}
{"isomer": "C(=N/c1cnc2nnccc2c1)/C1CCCCC1", "enthalpy_above_the_lowest_of_these_kcal_per_mol": 1.9}

**C13H11NO4 (±0.3 kcal/mol)**

{"isomer": "O=C(COc1ccccc1)O/N=C\\c1ccco1", "enthalpy_above_the_lowest_of_these_kcal_per_mol": 0.0}
{"isomer": "O=C(COc1ccccc1)O/N=C/c1ccco1", "enthalpy_above_the_lowest_of_these_kcal_per_mol": 2.0}